Conformers of CC(=O)CC(=O)OO (computed, gas phase, atoms numbered as in the SMILES, hydrogens last, machine-learned potential, ±0.4 kJ/mol):

conformer	shape	ΔE (kJ/mol)
1	C1-C2-C4-C5 -77°; C2-C4-C5-O6 55°; C4-C5-O7-O8 -180°; C5-O7-O8-H14 -1°; hydrogen bond O8-H···O6 1.85 Å	0.00
2	C1-C2-C4-C5 -171°; C2-C4-C5-O6 84°; C4-C5-O7-O8 178°; C5-O7-O8-H14 -1°; hydrogen bond O8-H···O6 1.85 Å	0.69
3	C1-C2-C4-C5 -64°; C2-C4-C5-O6 -7°; C4-C5-O7-O8 178°; C5-O7-O8-H14 0°; hydrogen bond O8-H···O6 1.85 Å	1.79